Computed enthalpies of isomers (gas phase, 298.15 K, machine-learned potential, ±0.9 kJ/mol)

C9H19NO

| isomer | relative enthalpy (kJ/mol) |
| --- | --- |
| CN(C)[C@H]1CC[C@@H](CO)CC1 | 0 |
| CN(C)[C@H]1CC[C@H](CO)CC1 | 0 |

C12H24FN3OS

| isomer | relative enthalpy (kJ/mol) |
| --- | --- |
| ON[C@@H]1CC[C@H](F)C[C@@H](NC[C@H]2CCCSC2)N1 | 11 |
| ON[C@@H]1CC[C@H](F)C[C@@H](NC[C@@H]2CCCSC2)N1 | 0 |
| ON[C@@H]1CC[C@@H](F)C[C@H](NC[C@@H]2CCCSC2)N1 | 8 |
| ON[C@@H]1CC[C@H](F)C[C@H](NC[C@@H]2CCCSC2)N1 | 9 |

C5H7BrO2

| isomer | relative enthalpy (kJ/mol) |
| --- | --- |
| COC(=O)[C@@H]1C[C@H]1Br | 0 |
| COC(=O)[C@@H]1C[C@@H]1Br | 11 |